# Vibrations (calculated, isolated molecules, harmonic)

## CN[C@]12CCC[C@@H]1CN[C@H](Br)O2, C8H15BrN2O

Frequencies (harmonic, cm-1): 72, 93, 101, 110, 148, 174, 231, 243, 282, 332, 362, 398, 439, 494, 540, 559, 569, 633, 652, 727, 773, 819, 854, 873, 911, 924, 943, 989, 1001, 1031, 1044, 1075, 1102, 1139, 1161, 1165, 1170, 1203, 1211, 1228, 1260, 1266, 1288, 1293, 1315, 1326, 1346, 1368, 1382, 1427, 1462, 1476, 1489, 1497, 1508, 1511, 1516, 1524, 1526, 1558, 3013, 3028, 3035, 3070, 3077, 3083, 3102, 3105, 3114, 3130, 3138, 3147, 3223, 3531, 3593
Zero-point energy: 6.416 eV
Entropy at 298.15 K (vibrations below 60 cm^-1 counted as 60): 452.6 J/(mol K)
Rotational constants (GHz): 1.297, 0.490, 0.419

## CN[C@]12CCC[C@@H]1CN[C@@H](Br)O2, C8H15BrN2O

Frequencies (harmonic, cm-1): 71, 76, 106, 124, 142, 169, 208, 248, 301, 328, 341, 381, 454, 515, 523, 563, 591, 635, 675, 730, 773, 822, 858, 872, 914, 923, 954, 988, 1010, 1032, 1073, 1076, 1103, 1131, 1158, 1160, 1180, 1209, 1216, 1243, 1252, 1261, 1272, 1301, 1312, 1330, 1344, 1364, 1391, 1415, 1450, 1461, 1490, 1496, 1502, 1509, 1520, 1523, 1526, 1546, 3018, 3037, 3063, 3067, 3075, 3082, 3086, 3102, 3109, 3125, 3134, 3143, 3188, 3539, 3588
Zero-point energy: 6.416 eV
Entropy at 298.15 K (vibrations below 60 cm^-1 counted as 60): 454.4 J/(mol K)
Rotational constants (GHz): 1.183, 0.460, 0.427

## CN[C@]12CCCC[C@]13CN[C@H]3COCC2, C12H22N2O

Frequencies (harmonic, cm-1): 79, 130, 132, 173, 180, 200, 209, 260, 267, 296, 323, 343, 352, 395, 404, 419, 448, 469, 493, 531, 566, 596, 616, 697, 763, 795, 830, 843, 871, 875, 907, 925, 947, 969, 977, 996, 1000, 1018, 1024, 1050, 1067, 1085, 1092, 1097, 1128, 1134, 1146, 1163, 1166, 1182, 1192, 1201, 1218, 1236, 1256, 1260, 1279, 1295, 1308, 1316, 1337, 1364, 1369, 1372, 1375, 1380, 1383, 1388, 1395, 1408, 1451, 1458, 1480, 1483, 1493, 1496, 1504, 1508, 1513, 1517, 1519, 1527, 1533, 2991, 2997, 2997, 3019, 3027, 3033, 3034, 3050, 3052, 3058, 3066, 3073, 3080, 3082, 3087, 3087, 3097, 3100, 3112, 3120, 3516, 3527
Zero-point energy: 9.215 eV
Entropy at 298.15 K (vibrations below 60 cm^-1 counted as 60): 465.6 J/(mol K)
Rotational constants (GHz): 0.720, 0.651, 0.544

## CN[C@]12CCCC[C@@]13CN[C@H]3COCC2, C12H22N2O

Frequencies (harmonic, cm-1): 84, 85, 121, 174, 182, 186, 248, 263, 268, 287, 321, 340, 363, 373, 396, 440, 455, 479, 493, 542, 590, 620, 651, 748, 758, 786, 807, 817, 864, 880, 897, 926, 944, 948, 979, 988, 1005, 1022, 1036, 1044, 1071, 1092, 1100, 1102, 1121, 1133, 1138, 1163, 1167, 1187, 1197, 1203, 1212, 1231, 1257, 1274, 1289, 1297, 1310, 1328, 1339, 1351, 1366, 1373, 1376, 1381, 1390, 1399, 1406, 1416, 1435, 1456, 1472, 1482, 1486, 1492, 1495, 1504, 1506, 1510, 1516, 1521, 1537, 2990, 3000, 3008, 3014, 3018, 3019, 3024, 3026, 3032, 3042, 3069, 3070, 3072, 3074, 3079, 3081, 3083, 3091, 3104, 3119, 3520, 3557
Zero-point energy: 9.211 eV
Entropy at 298.15 K (vibrations below 60 cm^-1 counted as 60): 467.5 J/(mol K)
Rotational constants (GHz): 0.852, 0.652, 0.468